## Enthalpies of isomers (computed, isolated molecules, 298.15 K, ±0.01 eV)

### C10H15NO2Si

| isomer | enthalpy above the lowest of these (eV) |
| --- | --- |
| C#CC[C@@H]1C(=O)NC(=O)[C@H]1[Si](C)(C)C | 0.000 |
| C#CC[C@@H]1C(=O)NC(=O)[C@@H]1[Si](C)(C)C | 0.127 |

### C12H22S2

| isomer | enthalpy above the lowest of these (eV) |
| --- | --- |
| CS[C@@]1(C)CCC[C@@H]2[C@H](S)CCC[C@@H]21 | 0.000 |
| CS[C@@]1(C)CCC[C@@H]2[C@H]1CCC[C@@H]2S | 0.014 |
| CS[C@@]1(C)CCC[C@@H]2[C@@H](S)CCC[C@@H]21 | 0.017 |
| CS[C@@]1(C)CCC[C@@H]2[C@H](S)CCC[C@H]21 | 0.211 |

### C9H18N2O

| isomer | enthalpy above the lowest of these (eV) |
| --- | --- |
| CO/C(CCN)=N/CC1CCC1 | 0.000 |
| CO/C(CCN)=N\CC1CCC1 | 0.116 |

### C12H8F3N

| isomer | enthalpy above the lowest of these (eV) |
| --- | --- |
| C=C(/C=C/C#N)c1ccc(C(F)(F)F)cc1 | 0.000 |
| C=C(/C=C\C#N)c1ccc(C(F)(F)F)cc1 | 0.070 |